# Calculated bond lengths and angles of CC(C)C/C=N/C[N+](=O)[O-] (isolated molecules, atoms numbered as in the SMILES, hydrogens last)

{"bond": "C1-C2", "length_angstrom": 1.524}
{"bond": "C2-C3", "length_angstrom": 1.523}
{"bond": "C2-C4", "length_angstrom": 1.535}
{"bond": "C4-C5", "length_angstrom": 1.488}
{"bond": "C5=N6", "length_angstrom": 1.271}
{"bond": "N6-C7", "length_angstrom": 1.432}
{"bond": "C7-N8", "length_angstrom": 1.509}
{"bond": "N8=O9", "length_angstrom": 1.219}
{"bond": "N8-O10", "length_angstrom": 1.218}

{"angle": "C1-C2-C3", "value_degrees": 111.0}
{"angle": "C1-C2-C4", "value_degrees": 111.0}
{"angle": "C3-C2-C4", "value_degrees": 109.9}
{"angle": "C2-C4-C5", "value_degrees": 111.6}
{"angle": "C4-C5-N6", "value_degrees": 122.3}
{"angle": "C5-N6-C7", "value_degrees": 116.0}
{"angle": "N6-C7-N8", "value_degrees": 109.0}
{"angle": "C7-N8-O9", "value_degrees": 117.1}
{"angle": "C7-N8-O10", "value_degrees": 116.9}
{"angle": "O9-N8-O10", "value_degrees": 125.9}